Calculated positions (Å), relaxed positions (Å), forces (eV/Å, ±0.009) and work on the way back, half of force times distance (eV), a distorted molecule. Atoms in the order of the SMILES, hydrogens last

**O=C(O)Cc1cc(CCl)no1**

17
positions, relaxed positions, forces, work
O -1.158 -2.485 0.266 -1.337 -2.227 0.442 -4.889 6.570 4.671 1.696
C -1.933 -1.365 1.027 -1.933 -1.365 1.027 2.956 -5.427 -3.187 0.000
O -3.087 -1.588 1.685 -3.087 -1.588 1.685 1.636 -0.283 -1.087 0.000
C -1.541 0.082 1.153 -1.541 0.082 1.153 0.370 -0.563 -0.379 0.000
C -0.298 0.455 0.432 -0.298 0.455 0.432 0.165 -0.008 -0.129 0.000
C 0.526 -0.148 -0.456 0.526 -0.148 -0.456 0.004 0.029 -0.003 0.000
C 1.498 0.854 -0.733 1.498 0.854 -0.733 -0.029 0.005 0.024 0.000
C 2.681 0.783 -1.627 2.681 0.783 -1.627 -0.006 -0.021 -0.015 0.000
Cl 2.184 0.446 -3.311 2.184 0.446 -3.311 0.009 0.010 0.014 0.000
N 1.272 1.957 -0.068 1.272 1.957 -0.068 -0.009 0.009 0.011 0.000
O 0.128 1.711 0.682 0.128 1.711 0.682 -0.042 0.072 0.051 0.000
H -3.290 -2.525 1.571 -3.290 -2.525 1.571 -0.041 -0.208 -0.023 0.000
H -1.440 0.314 2.214 -1.440 0.314 2.214 -0.001 -0.089 0.065 0.000
H -2.377 0.687 0.796 -2.377 0.687 0.796 -0.081 -0.062 -0.042 0.000
H 0.452 -1.142 -0.852 0.452 -1.142 -0.852 -0.043 -0.039 0.029 0.000
H 3.211 1.729 -1.618 3.211 1.729 -1.618 0.002 0.012 -0.002 0.000
H 3.349 -0.021 -1.336 3.349 -0.021 -1.336 -0.002 -0.006 0.001 0.000

Sum of the work: 1.696 eV. Energy above the relaxed shape: 2.547 eV